Calculated acidities (isolated molecules, 298.15 K, from a machine-learned potential, ±0.6 kcal/mol):

OCc1cccc(NCC2CC2)c1:

ion formed	atom	deprotonation enthalpy (kcal/mol)
OCc1cccc([N-]CC2CC2)c1	N	358.3
[O-]Cc1cccc(NCC2CC2)c1	O	370.2

O=C(O)N1CCC(CO)CC1=O:

ion formed	atom	deprotonation enthalpy (kcal/mol)
O=C(O)N1CCC(CO)[CH-]C1=O	C	342.5
O=C([O-])N1CCC(CO)CC1=O	O	343.6
O=C(O)N1CCC(C[O-])CC1=O	O	355.7